**Electron affinities of radicals (calculated, gas phase, 298.15 K, machine-learned potential, ±3 kJ/mol)**

radical	anion	electron affinity (kJ/mol)
COc1ccc(C([CH]C(N)=O)N=O)cc1	COc1ccc(C([CH-]C(N)=O)N=O)cc1	212
COc1ccc(C[C](N=O)S(C)=O)cc1	COc1ccc(C[C-](N=O)S(C)=O)cc1	235
COc1ccc(C(CC([NH])=O)N=O)cc1	COc1ccc(C(CC([NH-])=O)N=O)cc1	309